## Isomers of C13H11N7O3 (computed, isolated molecules, 298.15 K, ±1 kcal/mol)

isomer,enthalpy above the lowest of these (kcal/mol)
O=C(Nc1nc(O)nc2cnncc12)c1cncnc1CCO,0.0
O=C(Cc1nn[nH]n1)N(C(=O)Nc1ccccc1)c1cnco1,12.4
C#CN(C(=O)c1cncc(O)c1C#N)c1nnc([C@H](N)CN)o1,72.2